**Proton affinities, computed (isolated molecules, 298.15 K, ±1.8 kJ/mol)**

**CNC(=O)C(N)O**

ion formed: atom | proton affinity (kJ/mol)
- CNC(=[OH+])C(N)O: O | 904.6
- CNC(=O)C([NH3+])O: N | 896.6

**CNC(=O)C(N)S**

- CNC(=O)C([NH3+])S: N | 912.8
- CNC(=[OH+])C(N)S: O | 910.8
- CNC(=O)C(N)[SH2+]: S | 826.0